**Computed reaction enthalpies from bond strengths (isolated molecules, 298.15 K, bond dissociation enthalpies in kcal/mol, ±0.6 kcal/mol)**

C=CCCC(C)OC(=O)CC(=C)C + Br (hydrogen bromide) → C=C(C)CC(=O)Br + C=CCCC(C)O: ΔH 12.2 kcal/mol
  broken: C-O in C=CCCC(C)OC(=O)CC(=C)C 100.0, Br-H in Br (hydrogen bromide) 87.2
  formed: C-Br in C=C(C)CC(=O)Br 69.3, O-H in C=CCCC(C)O 105.7